Calculated geometry (gas phase, Å, at the energy minimum):

FCOc1cccc(F)c1, C7H6F2O:

Rotational constants (GHz): 2.274, 0.942, 0.685

16
FCOc1cccc(F)c1
F 0.635 -2.241 -2.118
C 0.550 -0.905 -2.441
O 1.162 -0.125 -1.483
C 0.478 0.097 -0.313
C 0.943 1.151 0.468
C 0.310 1.443 1.665
C -0.788 0.702 2.096
C -1.214 -0.336 1.293
F -2.263 -1.075 1.689
C -0.606 -0.672 0.094
H -0.508 -0.661 -2.539
H 1.098 -0.751 -3.365
H 1.790 1.724 0.121
H 0.669 2.262 2.271
H -1.297 0.913 3.023
H -0.960 -1.526 -0.462

C=C[C@H](S/C=C/CN)B(O)O, C6H12BNO2S:

Rotational constants (GHz): 1.764, 0.399, 0.361

23
C=C[C@H](S/C=C/CN)B(O)O
C -0.303 -0.606 -2.676
C 0.745 -0.156 -1.986
C 1.284 -0.815 -0.754
S 1.266 0.325 0.670
C -0.419 0.800 0.724
C -1.064 1.025 1.871
C -2.483 1.508 1.933
N -3.404 0.598 2.615
B 2.798 -1.234 -0.999
O 3.053 -2.511 -1.377
O 3.831 -0.353 -0.890
H -0.638 -0.107 -3.574
H -0.842 -1.490 -2.361
H 1.263 0.739 -2.317
H 0.689 -1.696 -0.513
H -0.901 0.960 -0.235
H -0.563 0.836 2.815
H -2.529 2.468 2.449
H -2.852 1.676 0.921
H -3.330 -0.326 2.210
H -3.144 0.504 3.589
H 3.987 -2.656 -1.540
H 3.555 0.511 -0.575

C[C@H](CN)COc1ccccc1, C10H15NO:

Rotational constants (GHz): 2.029, 0.445, 0.437

27
C[C@H](CN)COc1ccccc1
C 1.096 0.475 2.810
C -0.015 1.147 2.015
C -1.373 0.569 2.400
N -2.450 1.163 1.607
C 0.232 1.048 0.522
O 0.125 -0.320 0.145
C 0.338 -0.628 -1.162
C 0.621 0.308 -2.153
C 0.820 -0.124 -3.464
C 0.741 -1.468 -3.792
C 0.455 -2.397 -2.792
C 0.255 -1.984 -1.486
H 1.156 -0.585 2.564
H 2.063 0.927 2.592
H 0.916 0.565 3.881
H -0.034 2.216 2.242
H -1.328 -0.521 2.314
H -1.557 0.805 3.449
H -2.498 0.715 0.701
H -3.342 0.993 2.051
H -0.504 1.642 -0.025
H 1.231 1.421 0.278
H 0.688 1.360 -1.923
H 1.041 0.607 -4.228
H 0.898 -1.792 -4.811
H 0.391 -3.449 -3.032
H 0.037 -2.691 -0.699

N[C@](O)(CCO)c1ccco1, C7H11NO3:

Rotational constants (GHz): 1.662, 0.873, 0.755

22
N[C@](O)(CCO)c1ccco1
N -0.498 0.683 -1.776
C -0.211 -0.447 -0.931
O 0.211 -1.535 -1.757
C -1.468 -0.855 -0.157
C -1.999 0.208 0.794
O -2.483 1.359 0.131
C 0.901 -0.064 -0.003
C 1.496 1.107 0.331
C 2.486 0.784 1.318
C 2.408 -0.554 1.506
O 1.442 -1.092 0.709
H -1.227 0.419 -2.428
H 0.325 0.907 -2.321
H 0.592 -2.214 -1.191
H -2.235 -1.122 -0.887
H -1.227 -1.753 0.415
H -2.839 -0.203 1.353
H -1.220 0.475 1.517
H -1.802 1.610 -0.506
H 1.251 2.076 -0.065
H 3.158 1.458 1.816
H 2.939 -1.246 2.132

Cl[C@H]1N[C@@H]1Cl, C2H3Cl2N:

Rotational constants (GHz): 10.469, 1.466, 1.360

8
Cl[C@H]1N[C@@H]1Cl
Cl 1.344 -1.206 -1.471
C 0.666 -0.355 -0.105
N 0.188 0.993 -0.350
C -0.768 -0.050 -0.038
Cl -1.543 -0.065 1.532
H 1.186 -0.577 0.814
H 0.368 1.592 0.448
H -1.441 -0.331 -0.832

N#C[C@H]1C[C@H](S(N)(=O)=O)[C@@H](NC(=O)[C@H]2CCCNCN2)C1, C12H21N5O3S:

Rotational constants (GHz): 0.459, 0.187, 0.155

42
N#C[C@H]1C[C@H](S(N)(=O)=O)[C@@H](NC(=O)[C@H]2CCCNCN2)C1
N 2.151 0.670 -2.499
C 1.299 1.440 -2.642
C 0.192 2.397 -2.744
C -1.132 1.681 -3.051
C -1.577 1.115 -1.691
S -3.351 1.243 -1.531
N -3.749 0.434 -0.181
O -3.938 0.541 -2.628
O -3.619 2.631 -1.318
C -0.842 1.940 -0.594
N 0.063 1.127 0.187
C -0.354 0.445 1.265
O -1.511 0.477 1.683
C 0.725 -0.392 1.957
C 0.126 -1.759 2.307
C 1.141 -2.752 2.862
C 1.898 -3.502 1.765
N 2.800 -2.730 0.928
C 2.271 -1.532 0.319
N 1.963 -0.393 1.185
C -0.097 3.028 -1.374
H 0.446 3.136 -3.501
H -1.846 2.427 -3.398
H -1.046 0.910 -3.811
H -1.328 0.059 -1.597
H -3.807 -0.559 -0.357
H -3.152 0.647 0.620
H -1.556 2.384 0.097
H 1.031 0.981 -0.068
H 0.929 0.129 2.896
H -0.679 -1.581 3.017
H -0.349 -2.188 1.420
H 1.847 -2.246 3.528
H 0.615 -3.493 3.468
H 1.160 -3.974 1.109
H 2.481 -4.310 2.208
H 3.661 -2.523 1.417
H 2.996 -1.183 -0.414
H 1.364 -1.794 -0.229
H 2.756 -0.181 1.771
H -0.772 3.868 -1.530
H 0.790 3.381 -0.853